Calculated heats of reaction (isolated molecules, 298.15 K, ±0.03 eV)

| reaction | type | ΔH (eV) | Gibbs energy of reaction (eV) |
| --- | --- | --- | --- |
| Cc1ccccc1C=O + methanol (CO) = COC(O)c1ccccc1C | addition of methanol to the carbonyl group | -0.358 | 0.181 |
| Cc1ccccc1C=O + chlorine (ClCl) = O=Cc1ccccc1CCl + hydrogen chloride (Cl) | chlorination of a saturated carbon | -1.148 | -1.121 |
| Cc1ccccc1C=O + hydrogen peroxide (OO) = Cc1ccccc1C(=O)O + water (O) | oxidation of the C(=O)-H group with hydrogen peroxide | -3.745 | -3.679 |
| Cc1ccccc1C=O + hydrogen ([H][H]) = Cc1ccccc1CO | hydrogenation of the C=O bond | -0.628 | -0.268 |
| Cc1ccccc1C=O + methane (C) = formaldehyde (C=O) + Cc1ccccc1C | exchange of groups with methane | 0.506 | 0.455 |
| Cc1ccccc1C=O + water (O) = Cc1ccccc1C(O)O | hydration of the carbonyl group | -0.148 | 0.335 |
| Cc1ccccc1C=O + nitric acid (O[N+](=O)[O-]) = Cc1ccc([N+](=O)[O-])cc1C=O + water (O) | nitration of the aromatic ring with nitric acid | -1.288 | -1.231 |